## Bonds broken and formed, calculated (gas phase, 298.15 K, bond dissociation enthalpies in kJ/mol, ±3 kJ/mol)

CC(C)C1CC(S(C)(=O)=O)C(=O)O1 + CCl (chloromethane) -> C (methane) + CC(CCl)C1CC(S(C)(=O)=O)C(=O)O1: ΔH -15.5 kJ/mol
  broken: H-C in CC(C)C1CC(S(C)(=O)=O)C(=O)O1 428.2, C-Cl in CCl (chloromethane) 349.7
  formed: H-C in C (methane) 438.0, C-Cl in CC(CCl)C1CC(S(C)(=O)=O)C(=O)O1 355.4